# Bond dissociation enthalpies (calculated, gas phase, 298.15 K, ±0.019 eV)

## O=CC=CC1CO1

| bond | radicals formed | bond dissociation enthalpy (eV) |
| --- | --- | --- |
| C-H | O=C[C]=CC1CO1 + [H] | 4.810 |
| C-H | O=CC=[C]C1CO1 + [H] | 4.776 |
| C-C | [CH]=CC=O + [CH]1CO1 | 4.728 |
| C-H | O=CC=CC1[CH]O1 + [H] | 4.491 |
| C-C | [CH]=O + [CH]=CC1CO1 | 4.265 |
| C-H | O=[C]C=CC1CO1 + [H] | 3.957 |
| C-H | O=CC=C[C]1CO1 + [H] | 3.843 |

## O=CC=CCC(=O)O

| bond | radicals formed | bond dissociation enthalpy (eV) |
| --- | --- | --- |
| C-H | O=C[C]=CCC(=O)O + [H] | 4.892 |
| O-H | [O]C(=O)CC=CC=O + [H] | 4.805 |
| C-H | O=CC=[C]CC(=O)O + [H] | 4.787 |
| C-O | O=[C]CC=CC=O + [OH] | 4.752 |
| C-C | [CH]=CC=O + [CH2]C(=O)O | 4.250 |
| C-C | [CH]=O + [CH]=CCC(=O)O | 4.233 |
| C-H | O=[C]C=CCC(=O)O + [H] | 3.934 |
| C-H | O=CC=C[CH]C(=O)O + [H] | 3.498 |
| C-C | [CH2]C=CC=O + O=[C]O | 3.246 |

## O=CC=CCCO

| bond | radicals formed | bond dissociation enthalpy (eV) |
| --- | --- | --- |
| C-H | O=C[C]=CCCO + [H] | 4.814 |
| C-H | O=CC=[C]CCO + [H] | 4.702 |
| O-H | [O]CCC=CC=O + [H] | 4.576 |
| C-C | [CH]=CC=O + [CH2]CO | 4.476 |
| C-C | [CH]=O + [CH]=CCCO | 4.226 |
| C-O | [CH2]CC=CC=O + [OH] | 4.110 |
| C-H | O=CC=CC[CH]O + [H] | 4.081 |
| C-H | O=[C]C=CCCO + [H] | 3.917 |
| C-H | O=CC=C[CH]CO + [H] | 3.703 |
| C-C | [CH2]C=CC=O + [CH2]O | 3.037 |